Calculated vibrations (gas phase, harmonic):

O=C(O)C[C@@H]1C[N@]1Cl, C4H6ClNO2

Harmonic vibrations (cm^-1): 42, 46, 147, 254, 305, 384, 414, 501, 536, 594, 645, 661, 787, 849, 893, 954, 981, 1068, 1110, 1138, 1163, 1177, 1252, 1269, 1304, 1391, 1455, 1460, 1503, 1825, 3061, 3133, 3137, 3176, 3235, 3771
Zero-point energy: 272.9 kJ/mol
Entropy at 298.15 K (vibrations below 60 cm^-1 counted as 60): 376.0 J/(mol K)
Rotational constants (GHz): 2.811, 1.169, 1.005

Cc1cc(P(C)C)cc2cc(CCO)c(Nc3cnncn3)cc12, C18H21N4OP

Harmonic vibrations (cm^-1): 20, 28, 41, 52, 59, 72, 82, 116, 124, 154, 170, 177, 185, 188, 200, 211, 216, 232, 238, 244, 261, 269, 308, 327, 370, 378, 398, 405, 433, 458, 509, 522, 537, 551, 561, 597, 602, 657, 674, 689, 702, 709, 722, 726, 761, 779, 793, 826, 861, 872, 886, 890, 893, 903, 907, 909, 924, 930, 934, 965, 969, 988, 990, 1005, 1053, 1054, 1063, 1078, 1098, 1125, 1154, 1184, 1212, 1226, 1255, 1269, 1271, 1292, 1298, 1312, 1315, 1320, 1329, 1350, 1376, 1393, 1417, 1418, 1420, 1440, 1447, 1460, 1465, 1467, 1476, 1479, 1482, 1491, 1492, 1510, 1519, 1528, 1576, 1598, 1614, 1639, 1652, 1679, 3027, 3028, 3030, 3033, 3044, 3077, 3095, 3097, 3114, 3115, 3127, 3128, 3128, 3157, 3158, 3163, 3166, 3193, 3251, 3512, 3865
Zero-point energy: 956.8 kJ/mol
Entropy at 298.15 K (vibrations below 60 cm^-1 counted as 60): 672.2 J/(mol K)
Rotational constants (GHz): 0.400, 0.106, 0.087